Isomers of C10H11BClFN2O8S, computed (isolated molecules, 298.15 K, from a machine-learned potential, ±0.3 kcal/mol):

isomer	enthalpy above the lowest of these (kcal/mol)
NS(=O)(=O)c1cc(/C=N\O)cc([C@](CF)(OB(O)O)C(=O)O)c1Cl	0.9
NS(=O)(=O)c1cc(/C=N/O)cc([C@](CF)(OB(O)O)C(=O)O)c1Cl	0.0